**Enthalpies of isomers, computed (gas phase, 298.15 K, ±0.014 eV)**

**C6H7NO2S**

isomer	ΔH relative to the lowest isomer listed (eV)
CC(=O)COC(=S)CC#N	0.000
N#CCCC(=S)OCC=O	0.205
C#CCC(=O)SCC(N)=O	0.217
N#CCOC(=S)C[C@@H]1CO1	1.361

**C11H12O2**

isomer	ΔH relative to the lowest isomer listed (eV)
COc1ccc(/C=C/[C@@H]2CO2)cc1	0.000
COc1ccc(/C=C\[C@@H]2CO2)cc1	0.081

**C12H11N6O4P**

isomer	ΔH relative to the lowest isomer listed (eV)
C#CC[P@@](C)c1nc(O[C@H](Oc2ccno2)n2ncnn2)co1	0.000
C#CC[P@@](C)c1nc(O[C@@H](Oc2ccno2)n2ncnn2)co1	0.031